## Geometry, computed (gas phase, Å, at the energy minimum)

43
C18H21N3S
C 4.222 -3.816 0.594
H -2.349 3.252 -0.668
H 3.285 -5.864 2.283
H -4.756 1.863 0.476
H -3.242 1.705 -2.187
H -3.875 5.457 0.584
H -2.796 0.526 0.620
N 4.701 -4.941 1.265
C -4.839 3.774 -0.462
H 3.570 -0.057 -2.417
C -0.547 -0.057 -0.147
C -4.225 4.454 0.819
H 0.600 -2.026 0.988
H 3.833 -4.505 3.013
H 5.705 -4.972 1.335
C -3.033 3.562 1.334
H -5.927 3.817 -0.456
C -2.836 2.672 0.125
C 1.666 0.066 -1.476
H -4.482 4.271 -1.364
C 1.257 -1.597 0.240
H 5.308 -1.737 -1.880
H 2.308 -3.710 1.549
S 1.259 1.450 -2.484
C 2.975 -3.283 0.812
C 0.806 -0.509 -0.489
N 4.117 -5.327 2.485
H 6.043 -3.673 -0.567
C -4.244 2.387 -0.340
N -1.177 0.915 -0.682
H -4.224 0.399 -1.462
C 5.065 -3.240 -0.398
H -1.020 -0.643 0.650
C -3.644 1.296 -1.261
C 2.529 -2.169 0.053
C 2.914 -0.487 -1.670
C 3.370 -1.595 -0.929
H -4.983 4.555 1.594
H -3.341 2.980 2.203
H -2.170 4.163 1.613
C 4.655 -2.166 -1.132
C -2.500 1.197 -0.196
H 0.022 1.613 -1.968

Structure: NNc1ccc2cc(S)c(/C=N/[C@@H]3C[C@@H]4CCC[C@H]43)cc2c1

43
C18H21N3S
H -3.760 -4.027 0.526
C 1.762 3.538 0.714
H 2.563 4.143 0.274
H -0.461 -5.543 -4.503
H -2.798 -2.060 1.684
H 2.035 4.841 3.784
C 0.874 0.239 -0.141
C -3.024 -3.917 -0.260
C -0.172 -0.786 -0.061
H 4.078 2.654 1.401
C -0.193 -1.681 -1.117
N 1.120 1.133 0.732
H 0.037 5.433 2.646
C -2.078 -2.860 -0.176
C -1.142 -0.925 0.981
C 3.116 2.244 1.705
H -0.382 -3.524 -3.078
C -3.010 -4.785 -1.312
H 3.037 5.275 2.396
H -0.193 0.880 2.062
H 1.476 0.188 -1.057
S -1.273 0.134 2.380
H -1.541 -4.357 -4.832
C 0.875 5.336 1.958
H -2.989 -6.010 -3.529
H 1.277 2.803 2.628
C 0.498 4.366 0.774
C -2.062 -1.949 0.897
H 1.091 6.332 1.577
H 3.256 1.370 2.336
H 0.255 4.915 -0.134
C -1.129 -3.639 -2.304
H -0.358 3.746 1.042
C 2.114 3.333 2.167
H -3.731 -5.592 -1.362
N -1.447 -5.342 -4.601
H 2.672 1.849 -0.504
N -2.077 -5.613 -3.372
C -2.053 -4.655 -2.358
C 2.132 4.749 2.704
C 2.185 2.063 0.453
C -1.125 -2.731 -1.213
H 0.543 -1.567 -1.905

Structure: NNc1ccc2cc(S)c(/C=N/[C@@H]3C[C@H]4CCC[C@@H]43)cc2c1

18
C7H7NO2S
H 1.532 -1.006 2.543
C 1.298 0.411 0.832
S -0.035 1.675 -1.340
H -2.576 -3.420 3.112
C 0.932 -0.595 1.751
H 2.233 0.938 0.770
H -1.723 -0.210 0.009
O 0.718 2.871 -1.126
C -1.942 -2.715 2.635
H 0.531 1.447 -3.574
N -0.795 -0.228 0.397
H 0.207 -0.142 -2.820
C -1.218 -1.911 2.099
C -0.373 -0.967 1.466
H 1.760 0.703 -2.509
C 0.206 0.617 0.015
O -1.453 1.712 -1.562
C 0.697 0.820 -2.700

Structure: C#Cc1ccc(S(C)(=O)=O)[nH]1

19
C5H8N2O4
H -1.973 -2.958 -0.327
N -1.816 -2.385 0.489
H 1.895 2.553 1.293
O 0.022 0.335 -1.047
H -2.186 -0.715 -0.704
H -1.013 -2.774 0.969
H 0.491 1.625 0.862
C -1.523 -1.022 0.108
O 0.828 -1.501 -0.008
H 1.958 -0.186 -1.597
N 1.406 1.978 0.632
C -0.084 -0.783 -0.316
O -1.208 0.830 1.642
C 2.074 1.614 -0.477
C -1.868 -0.114 1.283
C 1.350 0.702 -1.453
H -2.791 -0.410 1.805
H 1.239 1.234 -2.392
O 3.200 1.978 -0.760

Structure: NC(=O)COC(=O)[C@@H](N)C=O